**Bonds broken and formed (computed, gas phase, 298.15 K, bond dissociation enthalpies in kJ/mol, from a machine-learned potential, ±3 kJ/mol)**

CC(=O)C1CCCC(C(C)(C)C)O1 + chlorine (ClCl) -> CC(C)(C)Cl + CC(=O)C1CCCC(Cl)O1; broken C-C in CC(=O)C1CCCC(C(C)(C)C)O1 356.1, Cl-Cl in chlorine (ClCl) 242.0; formed C-Cl in CC(C)(C)Cl 357.3, C-Cl in CC(=O)C1CCCC(Cl)O1 356.2; ΔH 598.1 - 713.5 = -115.4 kJ/mol

CC(=O)C#CCOC(=O)c1cnn[nH]1 + hydrogen chloride (Cl) -> O=C(C#CCOC(=O)c1cnn[nH]1)CCl + hydrogen ([H][H]); broken C-H in CC(=O)C#CCOC(=O)c1cnn[nH]1 402.3, Cl-H in hydrogen chloride (Cl) 431.1; formed C-Cl in O=C(C#CCOC(=O)c1cnn[nH]1)CCl 312.1, H-H in hydrogen ([H][H]) 435.4; ΔH 833.4 - 747.5 = 85.9 kJ/mol